# Conformers of C#CCc1ccc(COC)[nH]1 (computed, gas phase, atoms numbered as in the SMILES, hydrogens last, ±0.4 kJ/mol)

conformer	shape	relative energy (kJ/mol)
1	C2-C3-C4-C5 151°; C6-C7-C8-O9 -126°; C7-C8-O9-C10 65°	0.00
2	C2-C3-C4-C5 -161°; C6-C7-C8-O9 -126°; C7-C8-O9-C10 66°	0.65
3	C2-C3-C4-C5 -151°; C6-C7-C8-O9 139°; C7-C8-O9-C10 178°	4.46
4	C2-C3-C4-C5 -156°; C6-C7-C8-O9 -140°; C7-C8-O9-C10 -177°	4.60
5	C2-C3-C4-C5 -156°; C6-C7-C8-O9 -136°; C7-C8-O9-C10 -179°	4.61